Computed positions (Å) and forces (kJ/mol/Å, ±0.9), a distorted molecule. Atoms in the order of the SMILES, hydrogens last

# CC(=O)OOC(=O)Cc1ccc([N+](=O)[O-])cc1

Energy above the relaxed shape: 39.2 kJ/mol

26
positions, forces
C -1.258 3.927 -2.193 -384.8 44.7 235.1
C -1.140 2.918 -1.093 76.0 -82.3 -0.8
O -1.456 1.768 -1.114 -35.6 -10.1 -12.1
O -0.455 3.464 -0.039 9.2 99.6 -8.3
O -0.171 2.517 0.971 61.2 -73.6 -19.9
C 0.974 1.763 0.606 -131.4 2.3 116.4
O 1.601 1.926 -0.372 50.7 32.5 -97.5
C 1.167 0.711 1.660 65.7 -104.5 -80.7
C 0.741 -0.679 1.112 130.4 147.2 71.9
C 1.730 -1.645 0.894 -258.5 -172.6 -100.1
C 1.337 -2.908 0.359 -0.8 134.6 57.6
C -0.019 -3.099 0.107 11.6 16.9 -12.0
N -0.447 -4.385 -0.442 28.0 -55.5 11.7
O 0.422 -5.226 -0.659 -19.8 25.3 -2.7
O -1.640 -4.567 -0.614 -11.6 4.8 -9.9
C -0.991 -2.128 0.314 46.3 79.4 41.9
C -0.592 -0.881 0.842 -68.8 -135.1 -76.5
H -2.218 3.686 -2.697 89.3 10.1 -6.7
H -0.441 3.893 -2.792 218.5 -5.4 -175.1
H -1.409 4.912 -1.722 39.6 -21.9 -39.1
H 2.226 0.694 1.912 6.0 -1.6 -14.0
H 0.651 0.954 2.551 -75.0 23.6 76.7
H 2.731 -1.490 1.110 157.7 48.3 36.1
H 2.046 -3.695 0.151 -4.9 5.0 4.4
H -2.018 -2.319 0.067 -11.0 -12.0 -3.4
H -1.329 -0.098 0.963 12.2 0.3 6.8

Bond to hydrogen, length, relaxed length, force on H away from its neighbour:
C1–H18 1.111 1.084 -76.3
C1–H19 1.014 1.089 279.8
C1–H20 1.102 1.086 -41.7
C8–H21 1.089 1.087 2.6
C8–H22 1.058 1.089 106.6
C10–H23 1.036 1.082 167.2
C11–H24 1.079 1.078 -7.7
C16–H25 1.073 1.078 13.4
C17–H26 1.082 1.081 -7.3